## Geometry (calculated, gas phase, Å, at the energy minimum)

45
C16H22BrFN4O
O 3.696 4.107 -0.536
C -1.791 -1.666 -1.717
H -1.452 3.509 3.246
H -2.045 -3.430 1.864
C -0.673 -2.343 -2.561
N 1.158 -0.014 -0.321
H 2.062 0.172 -0.736
H -3.012 -2.435 0.777
C -2.092 -2.465 1.360
C -1.051 -1.075 -0.502
N 4.791 2.385 0.136
H -0.463 2.591 -0.966
H -2.561 -2.375 -1.415
N 3.498 1.976 -0.089
H 0.375 -3.275 1.931
H 1.168 -2.553 -1.375
H -2.156 -1.698 2.133
N 4.952 3.598 -0.109
H -2.594 -0.077 0.672
H 1.320 -2.249 0.849
H 0.396 -1.535 2.153
H -0.772 -3.154 -0.144
Br 0.232 1.824 4.038
H -0.784 -2.084 -3.610
C 0.516 2.382 -0.552
F -0.172 0.336 -2.193
C -1.685 0.166 0.122
C 1.503 3.221 -0.893
H 1.307 4.078 -1.522
C -1.005 2.611 2.851
C 0.676 -1.819 -2.009
C -0.692 0.864 1.058
H 1.369 -1.517 -2.792
C 2.884 3.058 -0.486
H -2.007 2.660 1.060
H -0.454 0.190 1.879
H 1.374 1.427 1.135
C 0.246 -0.630 -1.185
H -2.269 -0.875 -2.290
C -1.283 2.108 1.652
C 0.647 1.182 0.361
H -0.722 -3.428 -2.489
C 0.388 -2.321 1.400
C -0.846 -2.270 0.496
H -1.976 0.846 -0.682
SMILES: CC(C)[C@]12CCC[C@]1(F)N[C@@H](/C=C\c1nnno1)[C@@H](/C=C\Br)C2

20
C7H11NS
H -1.682 0.112 1.467
C -0.237 -1.137 0.577
C 0.294 -0.100 -0.282
H 3.682 0.044 -2.180
H -2.799 -0.207 3.768
C 3.156 0.960 -1.916
H 3.485 1.246 -0.916
C 1.679 0.721 -1.929
N 1.267 -0.324 -1.082
H -0.226 1.124 -2.744
H 1.183 2.130 -3.411
S -1.945 -2.062 2.489
H 3.430 1.746 -2.616
H -3.713 -1.704 4.000
H 0.216 -2.118 0.508
C -3.231 -1.067 3.263
C 0.826 1.374 -2.728
H -0.169 0.891 -0.219
H -3.968 -0.748 2.531
C -1.250 -0.882 1.421
SMILES: C=C(C)/N=C/C=C/SC

20
C7H11NS
H -1.430 3.638 1.406
C 2.743 -2.685 -2.156
H -2.970 2.844 1.020
H -1.669 2.927 -0.181
S 2.426 -1.725 -0.664
H 1.749 0.562 0.660
H -3.141 0.674 2.061
H -1.619 -0.356 2.323
H -1.016 -0.323 -0.464
H 2.623 -2.071 -3.044
H 3.773 -3.025 -2.093
C 0.661 0.564 0.618
C 0.739 -1.363 -0.918
C -2.076 0.545 1.941
H 0.233 -2.020 -1.616
H 2.086 -3.550 -2.199
C -1.335 1.510 1.383
N 0.070 1.449 1.329
C 0.047 -0.400 -0.285
C -1.893 2.804 0.879
SMILES: C=C(C)/N=C\C=C/SC

25
C7H14O4
C 0.148 1.508 2.621
H -2.217 -1.806 -3.421
H -0.498 -1.802 -3.890
H -0.944 1.487 2.704
H 0.269 -0.432 2.604
H 0.511 2.277 3.302
H -0.368 1.737 -0.752
H 1.719 0.417 -0.780
H 1.624 1.858 1.111
H 1.861 -0.919 1.067
O -1.538 -1.508 -0.994
C -1.282 -1.261 -3.364
C 1.055 -1.210 0.396
H -1.382 -0.286 -3.836
H -0.778 -1.738 0.646
H -1.065 0.646 0.429
C -0.125 1.074 0.079
H 1.411 -2.036 -0.226
O 0.252 -0.412 -1.820
H 0.250 2.940 1.066
O 0.709 0.294 3.068
C 0.535 1.895 1.199
O -0.012 -1.621 1.226
C 0.758 -0.018 -0.507
C -0.892 -1.085 -1.927
SMILES: CC(=O)O[C@H](CO)CCCO